## Geometry, computed (gas phase, Å, at the energy minimum)

25
C11H13Cl
C -0.85 -2.65 0.76
C 1.76 1.34 -1.94
C 0.44 1.05 -1.61
H -0.28 -1.56 -1.05
C 2.23 1.84 0.36
H 0.57 1.65 1.71
H -2.64 -0.83 0.75
C -1.61 -0.67 0.45
H 2.92 2.16 1.13
C 2.66 1.74 -0.96
H 2.09 1.27 -2.97
H -2.08 1.04 -0.75
C -0.00 1.15 -0.29
H -1.94 -2.21 -1.18
H 0.32 -0.94 1.43
H 3.68 1.96 -1.21
C -1.18 -1.82 -0.50
C -1.41 0.80 0.08
Cl -1.19 -1.21 3.20
H -0.25 0.75 -2.38
H -1.73 1.41 0.93
C 0.91 1.56 0.69
H -1.72 -3.19 1.12
H 0.01 -3.31 0.74
C -0.70 -1.32 1.50
SMILES: Cl[C@H]1CC[C@@H]1Cc1ccccc1

19
C8H9ClS
H -1.54 -0.97 -1.08
C 0.19 -1.82 0.68
C -0.51 -1.28 -1.24
C 0.33 3.08 0.62
H -1.01 -3.34 -0.51
C 0.15 0.79 0.23
H 1.45 -0.63 -0.63
H 1.89 1.88 -0.41
H 0.67 -3.08 -1.04
Cl -0.16 -1.07 -2.97
H -0.67 -1.66 1.34
C 0.43 -0.59 -0.23
H -1.56 3.53 1.66
C -0.20 -2.62 -0.58
C -0.89 2.83 1.18
H 0.79 4.05 0.60
H 1.03 -2.17 1.27
C 0.92 1.90 0.08
S -1.32 1.18 1.05
SMILES: Cl[C@H]1CC[C@@H]1c1cccs1

15
C5H9Cl
Cl -2.55 -0.29 1.71
H 1.69 0.17 0.61
C 0.92 -0.24 -1.39
H -0.07 -1.75 -0.14
H 0.66 0.35 -2.27
H -1.18 -1.12 -1.38
H 1.75 -0.90 -1.64
H -0.25 -0.56 2.08
H -0.74 1.14 2.15
C 1.06 0.65 -0.14
H 1.38 1.68 -0.27
C -0.84 0.21 1.59
C -0.33 -0.87 -0.74
C -0.43 0.38 0.15
H -1.06 1.14 -0.32
SMILES: chloromethylcyclobutane (ClCC1CCC1)